Conformers (calculated, gas phase, atoms numbered as in the SMILES, hydrogens last, ±0.004 eV):

**C=CC(O)C=C**

conformer: shape, energy above the lowest (eV)
- 1: C1-C2-C3-O4 4°; C2-C3-O4-H11 -175°; C2-C3-C5-C6 -119°, 0.000
- 2: C1-C2-C3-O4 5°; C2-C3-O4-H11 63°; C2-C3-C5-C6 -132°, 0.020
- 3: C1-C2-C3-O4 -125°; C2-C3-O4-H11 -170°; C2-C3-C5-C6 -123°, 0.025
- 4: C1-C2-C3-O4 -116°; C2-C3-O4-H11 54°; C2-C3-C5-C6 -125°, 0.027
- 5: C1-C2-C3-O4 -7°; C2-C3-O4-H11 -57°; C2-C3-C5-C6 -125°, 0.039

**CNc1cccc(C(=O)CNC(=O)c2nnn[nH]2)c1**

- 1: C1-N2-C3-C4 -16°; C6-C7-C8-O9 178°; C7-C8-C10-N11 -180°; C8-C10-N11-C12 178°; C10-N11-C12-O13 1°, 0.000
- 2: C1-N2-C3-C4 -166°; C6-C7-C8-O9 3°; C7-C8-C10-N11 179°; C8-C10-N11-C12 -175°; C10-N11-C12-O13 -1°, 0.018
- 3: C1-N2-C3-C4 16°; C6-C7-C8-O9 -1°; C7-C8-C10-N11 -179°; C8-C10-N11-C12 176°; C10-N11-C12-O13 1°, 0.025
- 4: C1-N2-C3-C4 16°; C6-C7-C8-O9 2°; C7-C8-C10-N11 -178°; C8-C10-N11-C12 83°; C10-N11-C12-O13 11°, 0.110
- 5: C1-N2-C3-C4 -166°; C6-C7-C8-O9 -180°; C7-C8-C10-N11 180°; C8-C10-N11-C12 -178°; C10-N11-C12-O13 179°, 0.117